# Computed torsional energies of CBOC (gas phase, the rest relaxed at each angle, atoms numbered as in the SMILES, hydrogens last, machine-learned potential, ±0.4 kJ/mol)

C1-B2-O3-C4 angle (degrees): energy (kJ/mol)
- 0: 4
- 30: 15
- 60: 39
- 90: 62
- 120: 37
- 150: 8
- 180: 3
- 210: 8
- 240: 37
- 270: 62
- 300: 39
- 330: 15